Calculated conformers (gas phase, atoms numbered as in the SMILES, hydrogens last, ±0.4 kJ/mol):

C[C@@H]1CC[C@@H](S(N)(=O)=O)CSC[C@@]1(C(F)F)C(F)(F)F:

conformer,shape,relative energy (kJ/mol)
1,C4-C5-S6-N7 -170°; C5-S6-N7-H30 111°; C12-C13-C14-F15 -170°; C12-C13-C17-F18 -167°,0.00
2,C4-C5-S6-N7 68°; C5-S6-N7-H30 119°; C12-C13-C14-F15 -170°; C12-C13-C17-F18 73°,0.33
3,C4-C5-S6-N7 60°; C5-S6-N7-H30 120°; C12-C13-C14-F15 57°; C12-C13-C17-F18 86°,2.52
4,C4-C5-S6-N7 -172°; C5-S6-N7-H30 114°; C12-C13-C14-F15 -60°; C12-C13-C17-F18 87°,5.64
5,C4-C5-S6-N7 -64°; C5-S6-N7-H30 -113°; C12-C13-C14-F15 -83°; C12-C13-C17-F18 180°,5.86

C[C@@H]1CC[C@H](S(N)(=O)=O)CSC[C@@]1(C(F)F)C(F)(F)F:

conformer,shape,relative energy (kJ/mol)
1,C4-C5-S6-N7 -59°; C5-S6-N7-H30 137°; C12-C13-C14-F15 -60°; C12-C13-C17-F18 -34°,0.00
2,C4-C5-S6-N7 -60°; C5-S6-N7-H30 -119°; C12-C13-C14-F15 -50°; C12-C13-C17-F18 -35°,2.87
3,C4-C5-S6-N7 70°; C5-S6-N7-H30 109°; C12-C13-C14-F15 -170°; C12-C13-C17-F18 -167°,4.67
4,C4-C5-S6-N7 -53°; C5-S6-N7-H30 -93°; C12-C13-C14-F15 -63°; C12-C13-C17-F18 -156°,4.95
5,C4-C5-S6-N7 176°; C5-S6-N7-H30 -114°; C12-C13-C14-F15 -167°; C12-C13-C17-F18 -159°,5.66

FC(F)(F)c1nnc(Cl)c(Br)c1Nc1nnns1:

conformer,shape,relative energy (kJ/mol)
1,F1-C2-C5-N6 124°; C10-C12-N13-C14 67°; C12-N13-C14-N15 -1°,0.00
2,F1-C2-C5-N6 165°; C10-C12-N13-C14 123°; C12-N13-C14-N15 0°,8.64
3,F1-C2-C5-N6 -1°; C10-C12-N13-C14 76°; C12-N13-C14-N15 -159°,9.19
4,F1-C2-C5-N6 125°; C10-C12-N13-C14 -87°; C12-N13-C14-N15 -8°,9.94

COC(=O)/C=C\C=C/CO:

conformer,shape,relative energy (kJ/mol)
1,C1-O2-C3-O4 0°; O2-C3-C5-C6 -180°; C5-C6-C7-C8 -179°; C7-C8-C9-O10 -121°; C8-C9-O10-H20 56°,0.00
2,C1-O2-C3-O4 0°; O2-C3-C5-C6 178°; C5-C6-C7-C8 179°; C7-C8-C9-O10 57°; C8-C9-O10-H20 49°,3.28
3,C1-O2-C3-O4 0°; O2-C3-C5-C6 178°; C5-C6-C7-C8 176°; C7-C8-C9-O10 139°; C8-C9-O10-H20 173°,4.05
4,C1-O2-C3-O4 0°; O2-C3-C5-C6 -173°; C5-C6-C7-C8 -60°; C7-C8-C9-O10 119°; C8-C9-O10-H20 -63°; hydrogen bond O10-H···O4 1.97 Å,4.90
5,C1-O2-C3-O4 0°; O2-C3-C5-C6 180°; C5-C6-C7-C8 178°; C7-C8-C9-O10 96°; C8-C9-O10-H20 52°,4.99

FC(F)(F)O[C@@H]1CN[C@@H]2[C@@H](CSCN2CNC2CCCCC2)SC1:

conformer,shape,relative energy (kJ/mol)
1,F1-C2-O5-C6 50°; C2-O5-C6-C7 46°; C13-N14-C15-N16 -166°; N14-C15-N16-C17 -168°; C15-N16-C17-C18 -164°; N8 on C9 axial; S23 on C10 equatorial; C15 on N14 axial; N16 on C17 axial,0.00
2,F1-C2-O5-C6 -56°; C2-O5-C6-C7 -136°; C13-N14-C15-N16 -71°; N14-C15-N16-C17 -73°; C15-N16-C17-C18 169°,1.47
3,F1-C2-O5-C6 170°; C2-O5-C6-C7 46°; C13-N14-C15-N16 -162°; N14-C15-N16-C17 -171°; C15-N16-C17-C18 -60°; N8 on C9 axial; S23 on C10 equatorial; C15 on N14 axial; N16 on C17 axial,4.47
4,F1-C2-O5-C6 -178°; C2-O5-C6-C7 -135°; C13-N14-C15-N16 -115°; N14-C15-N16-C17 57°; C15-N16-C17-C18 76°,4.53
5,F1-C2-O5-C6 180°; C2-O5-C6-C7 -112°; C13-N14-C15-N16 74°; N14-C15-N16-C17 -179°; C15-N16-C17-C18 -170°,8.53

FC(F)(F)O[C@@H]1CN[C@@H]2[C@H](CSCN2CNC2CCCCC2)SC1:

conformer,shape,relative energy (kJ/mol)
1,F1-C2-O5-C6 -58°; C2-O5-C6-C7 -131°; C13-N14-C15-N16 -63°; N14-C15-N16-C17 -77°; C15-N16-C17-C18 96°,0.00
2,F1-C2-O5-C6 -58°; C2-O5-C6-C7 -132°; C13-N14-C15-N16 -163°; N14-C15-N16-C17 -163°; C15-N16-C17-C18 -50°,2.30
3,F1-C2-O5-C6 -178°; C2-O5-C6-C7 -130°; C13-N14-C15-N16 76°; N14-C15-N16-C17 57°; C15-N16-C17-C18 -93°; N8 on C9 equatorial; S23 on C10 equatorial; C15 on N14 axial; N16 on C17 equatorial,2.33
4,F1-C2-O5-C6 -58°; C2-O5-C6-C7 -131°; C13-N14-C15-N16 -73°; N14-C15-N16-C17 -174°; C15-N16-C17-C18 -157°; N8 on C9 equatorial; S23 on C10 equatorial; C15 on N14 axial; N16 on C17 equatorial,6.49
5,F1-C2-O5-C6 63°; C2-O5-C6-C7 -131°; C13-N14-C15-N16 -77°; N14-C15-N16-C17 -173°; C15-N16-C17-C18 -65°; N8 on C9 equatorial; S23 on C10 equatorial; C15 on N14 axial; N16 on C17 equatorial,7.93